**Tautomers, calculated (isolated molecules, 298.15 K, machine-learned potential, ±0.8 kcal/mol)**

tautomer A,tautomer B,ΔH (A to B) (kcal/mol),ΔG (A to B) (kcal/mol)
CCOc1nnc(NC(=O)n2nccn2)cc1OC,CCOc1nnc(N=C(O)n2nccn2)cc1OC,10.4,10.8
CCOc1nnc(NC(=O)n2nccn2)cc1OC,CCOc1n[nH]c(=NC(=O)n2nccn2)cc1OC,4.6,5.0